Computed enthalpies of isomers of C7H9F3OS (isolated molecules, 298.15 K, from a machine-learned potential, ±0.9 kJ/mol)

isomer                               ΔH relative to the lowest isomer listed (kJ/mol)
FC(F)(F)[C@@H]1C[C@@H]2CCS[C@@H]2O1  4
FC(F)(F)[C@@H]1C[C@H]2CCS[C@@H]2O1   54
FC(F)(F)[C@@H]1C[C@@H]2CCS[C@H]2O1   52
FC(F)(F)[C@@H]1C[C@H]2CCS[C@H]2O1    0